Distorted molecules: calculated positions (Å) and forces (eV/Å, ±0.009); atoms in the order of the SMILES, hydrogens last

Clc1ccc(-c2cc(Br)[nH]n2)cc1

Energy above the relaxed shape: 10.768 eV

Positions:
Cl1 4.098 -2.530 -0.092
C2 2.633 -1.562 -0.132
C3 2.564 -0.539 0.434
C4 1.481 0.361 0.812
C5 0.259 -0.023 0.038
C6 -1.005 0.806 0.094
C7 -2.121 0.427 -0.515
C8 -2.772 1.391 -0.087
Br9 -4.636 1.908 -0.644
N10 -2.194 2.419 0.777
N11 -0.920 1.809 1.065
C12 0.345 -1.280 -0.752
C13 1.525 -1.879 -0.765
H14 3.346 -0.233 1.189
H15 1.471 1.191 1.422
H16 -2.331 -0.350 -1.324
H17 -2.639 2.946 0.943
H18 -0.415 -1.565 -1.270
H19 1.522 -2.912 -1.383

Forces:
Cl1 -0.581 0.020 -0.309
C2 3.216 -11.282 -5.895
C3 1.263 17.095 13.601
C4 -3.352 -4.828 -6.065
C5 1.798 0.065 1.096
C6 9.286 -1.359 5.004
C7 0.636 -5.208 -4.538
C8 -8.615 10.265 2.775
Br9 1.263 -0.460 0.407
N10 23.037 -35.093 -12.671
N11 -2.419 0.288 -3.329
C12 2.789 6.243 4.794
C13 -2.106 -7.916 -5.345
H14 0.181 -0.504 -1.327
H15 0.540 1.431 1.161
H16 0.370 1.369 1.685
H17 -23.012 29.527 10.724
H18 -4.439 -1.972 -3.067
H19 0.146 2.319 1.302

O=CC[C@@H](CCc1ccccc1)C1CC1

Energy above the relaxed shape: 1.998 eV

Positions:
O1 -0.683 2.572 3.290
C2 -0.515 2.035 2.237
C3 0.563 1.189 1.799
C4 0.097 -0.113 1.199
C5 1.304 -0.852 0.555
C6 2.067 -0.238 -0.550
C7 1.115 0.076 -1.706
C8 0.769 1.336 -2.010
C9 -0.231 1.533 -3.009
C10 -0.726 0.617 -3.794
C11 -0.333 -0.715 -3.490
C12 0.524 -0.972 -2.481
C13 -0.603 -0.897 2.180
C14 -2.079 -0.715 2.369
C15 -1.563 -1.997 1.786
H16 -1.254 2.349 1.357
H17 1.202 1.816 1.041
H18 1.287 1.058 2.646
H19 -0.503 0.042 0.315
H20 1.039 -1.879 0.264
H21 2.116 -1.065 1.409
H22 2.568 0.698 -0.279
H23 2.851 -0.871 -0.890
H24 1.126 2.135 -1.425
H25 -0.491 2.676 -3.155
H26 -1.474 0.780 -4.548
H27 -0.781 -1.574 -4.035
H28 0.884 -2.037 -2.289
H29 0.002 -1.192 3.179
H30 -2.458 -0.800 3.309
H31 -2.530 -0.013 1.745
H32 -1.654 -2.874 2.229
H33 -1.767 -2.062 0.670

Forces:
O1 0.190 -0.040 1.154
C2 -2.549 2.200 -2.285
C3 3.322 0.614 -0.482
C4 2.442 0.120 -2.170
C5 1.899 -1.942 3.736
C6 -0.875 1.830 -1.563
C7 0.829 -1.969 0.080
C8 -1.839 -0.013 -1.021
C9 1.606 6.754 1.726
C10 -1.112 -3.524 -1.017
C11 -1.379 -0.772 -1.400
C12 2.016 -1.486 1.416
C13 0.222 -2.792 3.869
C14 1.482 -0.910 -0.737
C15 -0.083 4.173 -4.853
H16 0.955 -0.802 1.196
H17 -1.384 -1.016 1.029
H18 -0.697 -0.325 -0.535
H19 -0.898 0.523 -0.062
H20 -0.433 0.325 0.017
H21 -1.679 0.447 -1.363
H22 -0.179 -0.068 0.179
H23 0.552 -0.809 -0.195
H24 0.352 0.979 0.332
H25 0.259 -2.434 0.112
H26 -0.011 0.264 -0.145
H27 0.455 0.814 0.278
H28 -0.736 1.500 -0.199
H29 -1.295 0.995 -2.381
H30 -0.918 0.122 2.437
H31 -0.803 0.819 -0.953
H32 -0.182 -3.538 2.386
H33 0.468 -0.043 1.409

CC(=O)CC(=O)C[C@@H](O)CF

Energy above the relaxed shape: 0.406 eV

Positions:
C1 1.777 1.431 3.001
C2 1.382 0.723 1.733
O3 2.005 0.752 0.720
C4 0.029 -0.046 1.776
C5 -0.222 -0.809 0.528
O6 -0.036 -1.968 0.463
C7 -0.707 -0.034 -0.716
C8 -0.598 -0.854 -1.942
O9 -1.440 -2.003 -1.948
C10 -1.124 -0.056 -3.161
F11 -0.360 1.099 -3.342
H12 2.710 1.913 2.880
H13 1.921 0.645 3.784
H14 1.026 2.082 3.343
H15 0.039 -0.687 2.578
H16 -0.756 0.695 1.949
H17 -0.093 0.891 -0.838
H18 -1.750 0.279 -0.464
H19 0.459 -1.123 -2.168
H20 -1.109 -2.533 -1.180
H21 -2.145 0.255 -3.030
H22 -1.023 -0.642 -4.045

Forces:
C1 0.495 -2.324 0.360
C2 -1.725 -0.177 0.747
O3 1.136 0.120 -1.100
C4 0.430 2.178 -0.884
C5 -0.464 3.277 -1.328
O6 0.531 -3.455 0.107
C7 0.254 0.879 1.843
C8 -0.585 0.067 -2.190
O9 0.804 -0.497 1.288
C10 0.905 0.217 0.815
F11 -0.040 -0.131 0.124
H12 0.805 0.658 -0.246
H13 -0.219 0.572 -0.475
H14 -0.970 0.865 0.352
H15 0.005 -1.582 1.954
H16 0.002 0.035 -0.043
H17 -0.461 -0.601 0.207
H18 0.560 -0.198 -0.516
H19 -0.546 0.116 0.380
H20 -0.501 0.496 -0.961
H21 -0.420 -0.007 0.195
H22 0.004 -0.508 -0.629